## Calculated conformers (gas phase, atoms numbered as in the SMILES, hydrogens last, ±0.1 kcal/mol)

### CSc1c(N)ccnc1S(=O)(=O)c1ccc2nn[nH]c2c1

conformer: shape | energy above the lowest (kcal/mol)
- 1: C1-S2-C3-C4 86°; C3-C4-N5-H25 162°; N8-C9-S10-O11 -118°; C9-S10-C13-C14 -84° | 0.00
- 2: C1-S2-C3-C4 -85°; C3-C4-N5-H25 -19°; N8-C9-S10-O11 -112°; C9-S10-C13-C14 -85° | 0.14
- 3: C1-S2-C3-C4 -89°; C3-C4-N5-H25 -162°; N8-C9-S10-O11 5°; C9-S10-C13-C14 68° | 1.58

### C=Cc1cccc(C(=O)NCC(C)C)c1

- 1: C1-C2-C3-C4 1°; C6-C7-C8-O9 156°; C7-C8-N10-C11 -178°; C8-N10-C11-C12 80°; N10-C11-C12-C13 61° | 0.00
- 2: C1-C2-C3-C4 -11°; C6-C7-C8-O9 -157°; C7-C8-N10-C11 179°; C8-N10-C11-C12 83°; N10-C11-C12-C13 -175° | 0.08
- 3: C1-C2-C3-C4 5°; C6-C7-C8-O9 22°; C7-C8-N10-C11 177°; C8-N10-C11-C12 -80°; N10-C11-C12-C13 175° | 0.11
- 4: C1-C2-C3-C4 -175°; C6-C7-C8-O9 -21°; C7-C8-N10-C11 -177°; C8-N10-C11-C12 81°; N10-C11-C12-C13 62° | 0.13
- 5: C1-C2-C3-C4 169°; C6-C7-C8-O9 23°; C7-C8-N10-C11 -179°; C8-N10-C11-C12 101°; N10-C11-C12-C13 -62° | 0.45

### C#CCCOC(=O)Cc1ccc(C(F)(F)F)cc1

- 1: C2-C3-C4-O5 -52°; C3-C4-O5-C6 -71°; C4-O5-C6-O7 -7°; O5-C6-C8-C9 -66°; C6-C8-C9-C10 -80° | 0.00
- 2: C2-C3-C4-O5 -61°; C3-C4-O5-C6 -79°; C4-O5-C6-O7 -5°; O5-C6-C8-C9 -85°; C6-C8-C9-C10 -92° | 0.55
- 3: C2-C3-C4-O5 -175°; C3-C4-O5-C6 -80°; C4-O5-C6-O7 -4°; O5-C6-C8-C9 -80°; C6-C8-C9-C10 99° | 0.70
- 4: C2-C3-C4-O5 175°; C3-C4-O5-C6 81°; C4-O5-C6-O7 3°; O5-C6-C8-C9 87°; C6-C8-C9-C10 85° | 0.71
- 5: C2-C3-C4-O5 180°; C3-C4-O5-C6 180°; C4-O5-C6-O7 -2°; O5-C6-C8-C9 -86°; C6-C8-C9-C10 -82° | 1.16